Effects of one substituent, computed (isolated molecules)

**Length of the C-C bond**

{"substituent": "methyl", "molecule": "C=CCNC(=O)CC", "length_of_the_c_c_bond_angstrom": 1.516}
{"substituent": "vinyl", "molecule": "C=CCNC(=O)CC=C", "length_of_the_c_c_bond_angstrom": 1.523}
{"substituent": "amino", "molecule": "C=CCNC(=O)CN", "length_of_the_c_c_bond_angstrom": 1.521}
{"substituent": "acetyl", "molecule": "C=CCNC(=O)CC(C)=O", "length_of_the_c_c_bond_angstrom": 1.526}
{"substituent": "isopropyl", "molecule": "C=CCNC(=O)CC(C)C", "length_of_the_c_c_bond_angstrom": 1.514}

**Length of the C=O bond**

{"substituent": "tert-butyl", "molecule": "CC(C)(C)CC(=O)NCc1ccc(N)cc1", "length_of_the_c_o_bond_angstrom": 1.221}
{"substituent": "cyclopropyl", "molecule": "Nc1ccc(CNC(=O)CC2CC2)cc1", "length_of_the_c_o_bond_angstrom": 1.221}
{"substituent": "difluoromethyl", "molecule": "Nc1ccc(CNC(=O)CC(F)F)cc1", "length_of_the_c_o_bond_angstrom": 1.220}
{"substituent": "dimethylamino", "molecule": "CN(C)CC(=O)NCc1ccc(N)cc1", "length_of_the_c_o_bond_angstrom": 1.221}
{"substituent": "ethyl", "molecule": "CCCC(=O)NCc1ccc(N)cc1", "length_of_the_c_o_bond_angstrom": 1.221}

**Length of the S-S bond**

{"substituent": "acetyl", "molecule": "CC(=O)CSSCCF", "length_of_the_s_s_bond_angstrom": 2.035}
{"substituent": "tert-butyl", "molecule": "CC(C)(C)CSSCCF", "length_of_the_s_s_bond_angstrom": 2.036}
{"substituent": "H", "molecule": "CSSCCF", "length_of_the_s_s_bond_angstrom": 2.033}
{"substituent": "formyl", "molecule": "O=CCSSCCF", "length_of_the_s_s_bond_angstrom": 2.034}
{"substituent": "methylsulfonyl", "molecule": "CS(=O)(=O)CSSCCF", "length_of_the_s_s_bond_angstrom": 2.028}